## Isomers (calculated, gas phase, 298.15 K)

### C5H5BClFN2O2 (±0.5 kcal/mol)

isomer                 enthalpy above the lowest of these (kcal/mol)
Cc1nc(B(O)O)nc(Cl)c1F  23.4
OB(O)Nc1cc(Cl)cnc1F    0.0

### C13H12N2 (±0.2 kcal/mol)

isomer                       enthalpy above the lowest of these (kcal/mol)
N#C/C=C/C=C\C=C/c1ccc(N)cc1  4.4
N#C/C=C/C=C/C=C\c1ccc(N)cc1  2.7
N#C/C=C/C=C\C=C\c1ccc(N)cc1  1.6
N#C/C=C/C=C/C=C/c1ccc(N)cc1  0.0

### C13H21NO5S (±0.3 kcal/mol)

isomer                                                  enthalpy above the lowest of these (kcal/mol)
N[C@@H]1CC[C@@H](O)C[C@H]1S[C@H]1CCCC1(C(=O)O)C(=O)O    2.3
N[C@@H]1CC[C@@H](O)C[C@@H]1S[C@H]1CCCC1(C(=O)O)C(=O)O   1.8
N[C@@H]1CC[C@@H](O)C[C@H]1S[C@@H]1CCCC1(C(=O)O)C(=O)O   0.7
N[C@@H]1CC[C@@H](O)C[C@@H]1S[C@@H]1CCCC1(C(=O)O)C(=O)O  0.0

### C4H5F2NO2 (±0.19 kcal/mol)

isomer                            enthalpy above the lowest of these (kcal/mol)
O=[N+]([O-])[C@@H]1C[C@@H]1C(F)F  2.1
O=[N+]([O-])[C@@H]1C[C@H]1C(F)F   0.0

### C9H16OS (±0.2 kcal/mol)

isomer                    enthalpy above the lowest of these (kcal/mol)
COC[C@@H]1C=CCC[C@@H]1SC  0.5
COC[C@@H]1C=CCC[C@H]1SC   0.0

### C9H13NO3 (±0.2 kcal/mol)

isomer                    enthalpy above the lowest of these (kcal/mol)
CC(=O)O/C=N\C(=O)CC1CCC1  0.2
CC(=O)O/C=N/C(=O)CC1CCC1  0.0

### C13H13NO (±0.2 kcal/mol)

isomer                               enthalpy above the lowest of these (kcal/mol)
N#Cc1ccc(/C=C\[C@@H]2C[C@@H]2CO)cc1  1.6
N#Cc1ccc(/C=C\[C@@H]2C[C@H]2CO)cc1   1.1
N#Cc1ccc(/C=C/[C@@H]2C[C@@H]2CO)cc1  0.4
N#Cc1ccc(/C=C/[C@@H]2C[C@H]2CO)cc1   0.0

### C9H9NO2 (±0.2 kcal/mol)

isomer                enthalpy above the lowest of these (kcal/mol)
CC#CC/C(=N\O)c1ccco1  1.4
CC#CC/C(=N/O)c1ccco1  0.0